# Reaction thermochemistry, calculated (gas phase, 298.15 K, from a machine-learned potential, ±0.02 eV)

reaction	reaction enthalpy (eV)
ClC1CCCC1Br = ClC1=CCCC1 + hydrogen bromide (Br)	0.721
ClC1CCCC1Br = BrC1=CCCC1 + hydrogen chloride (Cl)	0.672
ClC1CCCC1Br + water (O) = OC1CCCC1Br + hydrogen chloride (Cl)	0.197
ClC1CCCC1Br + chlorine (ClCl) = ClC1CC(Cl)C(Br)C1 + hydrogen chloride (Cl)	-1.251
O=C(O)C(=O)CO + water (O) = O=C(O)C(O)(O)CO	-0.439
O=C(O)C(=O)CO = O=CCO + carbon dioxide (O=C=O)	-0.357
O=C(O)C(=O)CO + hydrogen cyanide (C#N) = N#CC(O)(CO)C(=O)O	-0.591
O=C(O)C(=O)CO + methane (C) = ethanol (CCO) + O=CC(=O)O	0.460